Conformers (calculated, isolated molecules, atoms numbered as in the SMILES, hydrogens last, from a machine-learned potential, ±0.1 kcal/mol):

C#CC/C=C\C(=O)CN(C)C

conformer,shape,relative energy (kcal/mol)
1,C2-C3-C4-C5 174°; C4-C5-C6-O7 4°; C5-C6-C8-N9 39°; C6-C8-N9-C10 67°,0.00
2,C2-C3-C4-C5 -161°; C4-C5-C6-O7 -12°; C5-C6-C8-N9 -41°; C6-C8-N9-C10 170°,0.01
3,C2-C3-C4-C5 151°; C4-C5-C6-O7 17°; C5-C6-C8-N9 41°; C6-C8-N9-C10 68°,0.06
4,C2-C3-C4-C5 167°; C4-C5-C6-O7 8°; C5-C6-C8-N9 -42°; C6-C8-N9-C10 170°,0.09

C#CC/C=C/C(=O)COC(C)=O

conformer,shape,relative energy (kcal/mol)
1,C2-C3-C4-C5 -1°; C4-C5-C6-O7 -180°; C5-C6-C8-O9 -179°; C6-C8-O9-C10 -75°; C8-O9-C10-C11 172°,0.00
2,C2-C3-C4-C5 0°; C4-C5-C6-O7 -9°; C5-C6-C8-O9 -18°; C6-C8-O9-C10 -69°; C8-O9-C10-C11 178°,0.05
3,C2-C3-C4-C5 125°; C4-C5-C6-O7 -179°; C5-C6-C8-O9 179°; C6-C8-O9-C10 75°; C8-O9-C10-C11 -173°,0.43
4,C2-C3-C4-C5 123°; C4-C5-C6-O7 -2°; C5-C6-C8-O9 179°; C6-C8-O9-C10 -74°; C8-O9-C10-C11 172°,0.58
5,C2-C3-C4-C5 123°; C4-C5-C6-O7 -3°; C5-C6-C8-O9 180°; C6-C8-O9-C10 75°; C8-O9-C10-C11 -172°,0.74

C#CC/C=C/C(=O)CS

conformer,shape,relative energy (kcal/mol)
1,C2-C3-C4-C5 0°; C4-C5-C6-O7 -1°; C5-C6-C8-S9 -180°; C6-C8-S9-H17 -1°,0.00
2,C2-C3-C4-C5 2°; C4-C5-C6-O7 -176°; C5-C6-C8-S9 -81°; C6-C8-S9-H17 -58°,0.61
3,C2-C3-C4-C5 0°; C4-C5-C6-O7 -180°; C5-C6-C8-S9 -177°; C6-C8-S9-H17 -4°,0.75
4,C2-C3-C4-C5 125°; C4-C5-C6-O7 -178°; C5-C6-C8-S9 -82°; C6-C8-S9-H17 -60°,1.08

C#CC/C=C\C(=O)CS

conformer,shape,relative energy (kcal/mol)
1,C2-C3-C4-C5 174°; C4-C5-C6-O7 5°; C5-C6-C8-S9 -73°; C6-C8-S9-H17 -59°,0.00
2,C2-C3-C4-C5 146°; C4-C5-C6-O7 19°; C5-C6-C8-S9 -73°; C6-C8-S9-H17 -60°,0.10
3,C2-C3-C4-C5 -162°; C4-C5-C6-O7 -8°; C5-C6-C8-S9 -68°; C6-C8-S9-H17 -59°,0.17
4,C2-C3-C4-C5 -179°; C4-C5-C6-O7 -1°; C5-C6-C8-S9 -180°; C6-C8-S9-H17 -2°,0.35

C#CC/C=C\C(=O)Cc1ccccc1

conformer,shape,relative energy (kcal/mol)
1,C2-C3-C4-C5 -180°; C4-C5-C6-O7 2°; C5-C6-C8-C9 -61°; C6-C8-C9-C10 -60°,0.00
2,C2-C3-C4-C5 153°; C4-C5-C6-O7 16°; C5-C6-C8-C9 -68°; C6-C8-C9-C10 113°,0.01
3,C2-C3-C4-C5 -167°; C4-C5-C6-O7 -7°; C5-C6-C8-C9 -66°; C6-C8-C9-C10 -62°,0.02
4,C2-C3-C4-C5 -163°; C4-C5-C6-O7 -10°; C5-C6-C8-C9 -67°; C6-C8-C9-C10 116°,0.05
5,C2-C3-C4-C5 -145°; C4-C5-C6-O7 -16°; C5-C6-C8-C9 -63°; C6-C8-C9-C10 113°,0.20

C=CCC(=O)/C=C/CC(=O)OC

conformer,shape,relative energy (kcal/mol)
1,C1-C2-C3-C4 -127°; C2-C3-C4-O5 -3°; C3-C4-C6-C7 0°; C6-C7-C8-C9 -131°; C7-C8-C9-O10 -12°,0.00
2,C1-C2-C3-C4 118°; C2-C3-C4-O5 93°; C3-C4-C6-C7 -3°; C6-C7-C8-C9 -136°; C7-C8-C9-O10 -18°,0.06
3,C1-C2-C3-C4 -111°; C2-C3-C4-O5 107°; C3-C4-C6-C7 -8°; C6-C7-C8-C9 -128°; C7-C8-C9-O10 -15°,0.10
4,C1-C2-C3-C4 -110°; C2-C3-C4-O5 104°; C3-C4-C6-C7 -6°; C6-C7-C8-C9 132°; C7-C8-C9-O10 15°,0.42
5,C1-C2-C3-C4 10°; C2-C3-C4-O5 -99°; C3-C4-C6-C7 -2°; C6-C7-C8-C9 -130°; C7-C8-C9-O10 -11°,0.69